**Reaction energies, computed (isolated molecules, 298.15 K, machine-learned potential, ±0.03 eV)**

reaction: type | ΔH (eV)
- COC(C)(C)CO → COC(C)(C)C=O + hydrogen, [H][H]: loss of hydrogen from the alcohol | 0.841
- COC(C)(C)CO + methane, C → ethane, CC + COC(C)CO: exchange of groups with methane | 0.227
- COC(C)(C)CO + chlorine, ClCl → COC(C)(CO)CCl + hydrogen chloride, Cl: chlorination of a saturated carbon | -1.182
- COC(C)(C)CO + chlorine, ClCl → CC(C)(CO)OCCl + hydrogen chloride, Cl: chlorination of a saturated carbon | -1.392
- COC(C)(C)COC(C)=O + methane, C → ethane, CC + COC(C)(C)COC=O: exchange of groups with methane | 0.436
- COC(C)(C)COC(C)=O + chlorine, ClCl → COC(C)(C)C(Cl)OC(C)=O + hydrogen chloride, Cl: chlorination of a saturated carbon | -1.275
- COC(C)(C)COC(C)=O + methane, C → ethane, CC + COC(C)COC(C)=O: exchange of groups with methane | 0.237
- COC(C)(C)COC(C)=O + chlorine, ClCl → COC(C)(C)COC(=O)CCl + hydrogen chloride, Cl: chlorination of a saturated carbon | -1.012
- COC(C)(C)Cc1ccccc1 + chlorine, ClCl → COC(C)(C)Cc1cccc(Cl)c1 + hydrogen chloride, Cl: chlorination of the aromatic ring | -1.300
- COC(C)(C)Cc1ccccc1 + methane, C → COC(C)(C)C + toluene, Cc1ccccc1: exchange of groups with methane | 0.119
- COC(C)(C)Cc1ccccc1 + nitric acid, O[N+](=O)[O-] → COC(C)(C)Cc1ccc([N+](=O)[O-])cc1 + water, O: nitration of the aromatic ring with nitric acid | -1.370
- COC(C)(C)Cc1ccccc1 + chlorine, ClCl → COC(C)(C)Cc1ccc(Cl)cc1 + hydrogen chloride, Cl: chlorination of the aromatic ring | -1.292
- COCC(C)(C)C(=O)OC + chlorine, ClCl → COC(=O)C(C)(C)COCCl + hydrogen chloride, Cl: chlorination of a saturated carbon | -1.407
- COCC(C)(C)C(=O)OC + chlorine, ClCl → COCC(C)(C)C(=O)OCCl + hydrogen chloride, Cl: chlorination of a saturated carbon | -1.237
- COCC(C)(C)C(=O)OC + water, O → methanol, CO + COCC(C)(C)C(=O)O: hydrolysis of the C(=O)-O bond | 0.215
- COCC(C)(C)C(=O)OC + methane, C → ethane, CC + COCC(C)C(=O)OC: exchange of groups with methane | 0.203
- COCC(C)(C)C(F)(F)F + methane, C → CC(C)C(F)(F)F + CCOC: exchange of groups with methane | 0.142
- COCC(C)(C)C(F)(F)F + methane, C → COCC(C)(C)C + fluoroform, FC(F)F: exchange of groups with methane | 0.360
- COCC(C)(C)C(F)(F)F + chlorine, ClCl → COCC(C)(CCl)C(F)(F)F + hydrogen chloride, Cl: chlorination of a saturated carbon | -1.121
- COCC(C)(C)C(F)(F)F + chlorine, ClCl → CC(C)(COCCl)C(F)(F)F + hydrogen chloride, Cl: chlorination of a saturated carbon | -1.381
- COCC(C)(C)C(N)=O + water, O → COCC(C)(C)C(=O)O + ammonia, N: hydrolysis of the C(=O)-N bond | 0.100
- COCC(C)(C)C(N)=O + methane, C → COCC(C)(C)C + formamide, NC=O: exchange of groups with methane | 0.381
- COCC(C)(C)C(N)=O + methane, C → CC(C)(C)C(N)=O + dimethyl ether, COC: exchange of groups with methane | 0.354
- COCC(C)(C)C(N)=O + chlorine, ClCl → COCC(C)(CCl)C(N)=O + hydrogen chloride, Cl: chlorination of a saturated carbon | -1.233